Calculated positions (Å) and forces (eV/Å, ±0.009), one bond to hydrogen stretched or pressed. Atoms in the order of the SMILES, hydrogens last

| molecule | bond | relaxed length (Å) | length (Å) | force on H, away from its neighbour (eV/Å) | energy above the relaxed shape (eV) |
| --- | --- | --- | --- | --- | --- |
| CP(C)/C=C/c1ccc(C(F)(F)F)cc1 | C5–H23 | 1.086 | 1.195 | -2.706 | 0.163 |
| FCOc1ccccc1 | C6–H13 | 1.081 | 0.995 | 3.857 | 0.152 |
| C=C[C@@H](O/C=C/[N+](=O)[O-])c1ccc(C#N)cc1 | C17–H27 | 1.081 | 1.190 | -2.818 | 0.170 |
| CO[C@@H]1C[C@H]1SC | C1–H8 | 1.093 | 1.421 | -4.249 | 0.952 |

## CP(C)/C=C/c1ccc(C(F)(F)F)cc1

C1: at (1.627, -3.357, 2.216); force (-0.007, 0.002, 0.017)
P2: at (-0.126, -2.806, 2.127); force (0.001, -0.013, -0.008)
C3: at (-0.267, -2.094, 3.817); force (0.028, -0.001, 0.024)
C4: at (0.115, -1.271, 1.192); force (-0.112, -0.112, -0.038)
C5: at (-0.607, -0.991, 0.098); force (-1.693, -1.618, -0.693)
C6: at (-0.496, 0.208, -0.743); force (-0.106, -0.064, -0.066)
C7: at (0.496, 1.178, -0.556); force (0.000, -0.026, 0.013)
C8: at (0.561, 2.294, -1.374); force (-0.001, 0.014, -0.008)
C9: at (-0.370, 2.460, -2.397); force (0.002, -0.025, 0.015)
C10: at (-0.272, 3.637, -3.318); force (-0.016, 0.012, 0.011)
F11: at (-1.477, 4.051, -3.728); force (0.017, -0.006, 0.000)
F12: at (0.333, 4.679, -2.739); force (-0.003, 0.009, 0.001)
F13: at (0.432, 3.345, -4.422); force (0.001, -0.002, -0.014)
C14: at (-1.359, 1.506, -2.602); force (0.007, 0.008, -0.002)
C15: at (-1.416, 0.390, -1.779); force (0.010, 0.017, -0.003)
H16: at (2.289, -2.553, 2.541); force (0.003, -0.009, -0.002)
H17: at (1.948, -3.712, 1.238); force (0.003, 0.004, -0.001)
H18: at (1.704, -4.185, 2.921); force (-0.002, 0.008, -0.009)
H19: at (0.524, -1.371, 4.023); force (-0.012, -0.013, -0.002)
H20: at (-0.203, -2.901, 4.547); force (-0.007, 0.011, -0.008)
H21: at (-1.234, -1.608, 3.931); force (-0.005, 0.009, -0.003)
H22: at (0.871, -0.571, 1.543); force (0.006, 0.024, -0.014)
H23: at (-1.437, -1.779, -0.245); force (1.882, 1.780, 0.783)
H24: at (1.227, 1.059, 0.230); force (0.005, 0.006, 0.002)
H25: at (1.329, 3.037, -1.219); force (-0.003, -0.005, -0.001)
H26: at (-2.081, 1.638, -3.395); force (-0.006, -0.001, 0.000)
H27: at (-2.188, -0.351, -1.936); force (0.007, -0.002, 0.008)

## FCOc1ccccc1

F1: at (-0.470, 1.906, 2.470); force (-0.010, 0.012, -0.002)
C2: at (0.701, 1.209, 2.261); force (0.029, -0.011, 0.012)
O3: at (0.444, -0.070, 1.824); force (-0.009, -0.003, 0.006)
C4: at (0.097, -0.232, 0.501); force (0.005, -0.004, 0.011)
C5: at (-0.320, 0.808, -0.321); force (0.014, -0.078, 0.000)
C6: at (-0.636, 0.530, -1.651); force (1.118, -2.761, 2.223)
C7: at (-0.553, -0.762, -2.147); force (0.037, -0.067, 0.064)
C8: at (-0.149, -1.795, -1.305); force (-0.011, 0.020, 0.015)
C9: at (0.178, -1.534, 0.017); force (0.000, 0.015, -0.030)
H10: at (1.287, 1.772, 1.534); force (-0.002, -0.001, 0.008)
H11: at (1.205, 1.118, 3.218); force (-0.007, 0.006, -0.015)
H12: at (-0.430, 1.810, 0.061); force (-0.002, 0.004, 0.001)
H13: at (-0.937, 1.273, -2.241); force (-1.163, 2.880, -2.286)
H14: at (-0.806, -0.968, -3.177); force (-0.003, 0.009, 0.001)
H15: at (-0.086, -2.807, -1.678); force (0.006, -0.020, -0.008)
H16: at (0.500, -2.319, 0.686); force (-0.002, 0.001, 0.000)

## C=C[C@@H](O/C=C/[N+](=O)[O-])c1ccc(C#N)cc1

C1: at (-2.130, -1.990, 2.239); force (0.019, 0.034, 0.010)
C2: at (-1.208, -1.995, 1.281); force (0.006, -0.002, -0.018)
C3: at (-0.236, -0.874, 1.082); force (0.000, -0.015, 0.011)
O4: at (1.074, -1.460, 1.142); force (-0.016, 0.006, 0.022)
C5: at (2.110, -0.629, 1.285); force (0.009, 0.052, 0.008)
C6: at (2.067, 0.708, 1.350); force (-0.001, -0.052, 0.003)
N7: at (3.303, 1.427, 1.544); force (-0.030, 0.002, -0.006)
O8: at (3.200, 2.644, 1.639); force (0.008, 0.007, -0.006)
O9: at (4.356, 0.808, 1.605); force (0.023, -0.008, 0.006)
C10: at (-0.469, -0.183, -0.242); force (0.086, -0.107, 0.000)
C11: at (-1.313, 0.922, -0.299); force (-0.021, 0.019, -0.024)
C12: at (-1.595, 1.533, -1.512); force (0.022, 0.005, -0.014)
C13: at (-1.020, 1.034, -2.682); force (-0.025, -0.001, 0.048)
C14: at (-1.308, 1.657, -3.942); force (-0.020, 0.050, -0.112)
N15: at (-1.544, 2.155, -4.961); force (0.023, -0.043, 0.097)
C16: at (-0.169, -0.071, -2.632); force (0.072, -0.084, -0.032)
C17: at (0.101, -0.677, -1.414); force (1.582, -2.059, 0.101)
H18: at (-2.198, -1.176, 2.949); force (-0.004, -0.006, 0.002)
H19: at (-2.840, -2.796, 2.337); force (-0.017, -0.023, 0.005)
H20: at (-1.142, -2.808, 0.568); force (0.005, 0.002, -0.004)
H21: at (-0.338, -0.155, 1.900); force (0.006, -0.007, -0.004)
H22: at (3.055, -1.147, 1.360); force (-0.006, 0.002, -0.001)
H23: at (1.212, 1.352, 1.268); force (0.004, 0.003, -0.004)
H24: at (-1.758, 1.308, 0.609); force (0.004, -0.009, 0.001)
H25: at (-2.247, 2.392, -1.560); force (0.000, -0.003, 0.003)
H26: at (0.271, -0.448, -3.543); force (-0.003, 0.009, 0.008)
H27: at (0.830, -1.616, -1.366); force (-1.727, 2.225, -0.104)

## CO[C@@H]1C[C@H]1SC

C1: at (1.358, -0.530, 1.653); force (0.504, -2.893, -1.385)
O2: at (1.759, 0.365, 0.634); force (-0.108, -0.577, 0.397)
C3: at (0.974, 0.218, -0.500); force (-0.104, 0.016, -0.151)
C4: at (0.839, 1.415, -1.369); force (-0.004, 0.008, 0.041)
C5: at (-0.346, 0.944, -0.552); force (0.024, -0.012, -0.029)
S6: at (-1.713, 0.234, -1.420); force (0.009, 0.001, 0.016)
C7: at (-2.220, -0.993, -0.202); force (-0.012, -0.042, -0.036)
H8: at (1.486, -1.879, 1.225); force (-0.425, 4.015, 1.325)
H9: at (0.322, -0.350, 1.947); force (-0.020, -0.314, -0.174)
H10: at (2.011, -0.360, 2.504); force (0.098, -0.276, -0.110)
H11: at (1.015, -0.760, -0.972); force (0.029, 0.011, 0.067)
H12: at (0.805, 1.268, -2.437); force (0.006, -0.005, 0.002)
H13: at (1.328, 2.313, -1.026); force (-0.002, 0.017, -0.008)
H14: at (-0.583, 1.544, 0.317); force (-0.009, 0.012, 0.013)
H15: at (-1.407, -1.688, 0.001); force (-0.002, 0.014, 0.002)
H16: at (-2.537, -0.513, 0.721); force (-0.008, 0.009, 0.017)
H17: at (-3.061, -1.539, -0.624); force (0.020, 0.017, 0.014)